Computed positions (Å), a molecule relaxed and distorted. Atoms in the order of the SMILES, hydrogens last

**N[C@H]1C=C[C@@H](c2ccc(Cl)cc2)C=C1**

Relaxed:
26
positions
N 2.930 0.823 2.007
C 2.112 1.694 1.150
C 2.124 1.294 -0.297
C 1.032 1.002 -1.005
C -0.362 1.049 -0.446
C -1.053 -0.289 -0.639
C -0.580 -1.422 0.022
C -1.191 -2.657 -0.147
C -2.289 -2.758 -0.992
Cl -3.057 -4.296 -1.210
C -2.781 -1.648 -1.661
C -2.156 -0.417 -1.478
C -0.373 1.453 1.001
C 0.723 1.737 1.705
H 3.896 0.844 1.703
H 2.614 -0.134 1.904
H 2.551 2.693 1.242
H 3.098 1.226 -0.770
H 1.125 0.693 -2.040
H -0.938 1.785 -1.017
H 0.275 -1.335 0.680
H -0.825 -3.534 0.366
H -3.636 -1.746 -2.313
H -2.537 0.452 -1.998
H -1.343 1.491 1.480
H 0.642 2.000 2.753

0.357 eV higher:
26
positions
N 2.903 0.826 2.014
C 2.113 1.658 1.160
C 2.124 1.295 -0.289
C 1.019 1.023 -0.979
C -0.373 1.033 -0.441
C -1.043 -0.288 -0.630
C -0.589 -1.411 0.021
C -1.172 -2.679 -0.158
C -2.296 -2.746 -0.986
Cl -3.071 -4.286 -1.217
C -2.775 -1.638 -1.637
C -2.186 -0.428 -1.475
C -0.368 1.453 1.019
C 0.740 1.718 1.721
H 3.868 0.848 1.719
H 2.604 -0.113 1.886
H 2.541 2.693 1.221
H 3.092 1.214 -0.755
H 1.128 0.662 -2.070
H -0.958 1.772 -0.985
H 0.276 -1.294 0.711
H -0.850 -3.525 0.352
H -3.669 -1.728 -2.305
H -2.522 0.464 -1.945
H -1.341 1.521 1.451
H 0.651 2.001 2.770